Interaction energies of C=CC(=C)SC and C, S···C (computed, gas phase, molecules kept rigid in the shapes that they have in contact, zero with the same shapes far apart, machine-learned potential, ±0.004 eV)

distance (Å): energy (eV)
3.66: -0.030
3.86: -0.057
4.06: -0.064
4.26: -0.060
4.46: -0.052
4.76: -0.040
5.06: -0.029
5.56: -0.017
6.06: -0.010
7.06: -0.004
8.06: -0.002
10.06: 0.000